Conformers of CC(=O)C/C=C\C=C/CCO, calculated (isolated molecules, atoms numbered as in the SMILES, hydrogens last, ±0.4 kJ/mol)

conformer: shape | relative energy (kJ/mol)
- 1: C1-C2-C4-C5 73°; C2-C4-C5-C6 78°; C5-C6-C7-C8 179°; C7-C8-C9-C10 96°; C8-C9-C10-O11 -64° | 0.0
- 2: C1-C2-C4-C5 81°; C2-C4-C5-C6 -105°; C5-C6-C7-C8 178°; C7-C8-C9-C10 96°; C8-C9-C10-O11 -65° | 0.3
- 3: C1-C2-C4-C5 -80°; C2-C4-C5-C6 107°; C5-C6-C7-C8 178°; C7-C8-C9-C10 99°; C8-C9-C10-O11 -65° | 1.0
- 4: C1-C2-C4-C5 59°; C2-C4-C5-C6 77°; C5-C6-C7-C8 178°; C7-C8-C9-C10 -108°; C8-C9-C10-O11 -176° | 7.8